**Computed conformers (gas phase, atoms numbered as in the SMILES, hydrogens last, machine-learned potential, ±0.4 kJ/mol)**

O=C[C@@H](O)[C@@H](O)C=O:

{"conformer": "1", "shape": "O1-C2-C3-O4 1°; C2-C3-O4-H11 -1°; C2-C3-C5-O6 58°; C3-C5-O6-H13 122°; C3-C5-C7-O8 -122°; hydrogen bond O4-H···O1 2.02 Å; hydrogen bond O6-H···O8 2.02 Å", "energy_above_the_lowest_kj_per_mol": 0.00}
{"conformer": "2", "shape": "O1-C2-C3-O4 -151°; C2-C3-O4-H11 177°; C2-C3-C5-O6 62°; C3-C5-O6-H13 -55°; C3-C5-C7-O8 29°; hydrogen bond O4-H···O8 2.00 Å; hydrogen bond O6-H···O1 2.00 Å", "energy_above_the_lowest_kj_per_mol": 9.77}
{"conformer": "3", "shape": "O1-C2-C3-O4 5°; C2-C3-O4-H11 -9°; C2-C3-C5-O6 -59°; C3-C5-O6-H13 -53°; C3-C5-C7-O8 35°; hydrogen bond O4-H···O1 2.02 Å", "energy_above_the_lowest_kj_per_mol": 10.46}
{"conformer": "4", "shape": "O1-C2-C3-O4 -171°; C2-C3-O4-H11 56°; C2-C3-C5-O6 177°; C3-C5-O6-H13 41°; C3-C5-C7-O8 4°; hydrogen bond O4-H···O8 2.21 Å", "energy_above_the_lowest_kj_per_mol": 15.49}

O=C[C@@H](O)[C@H](O)C=O:

{"conformer": "1", "shape": "O1-C2-C3-O4 2°; C2-C3-O4-H11 3°; C2-C3-C5-O6 -51°; C3-C5-O6-H13 -118°; C3-C5-C7-O8 124°; hydrogen bond O4-H···O1 2.05 Å; hydrogen bond O6-H···O8 2.05 Å", "energy_above_the_lowest_kj_per_mol": 0.00}
{"conformer": "2", "shape": "O1-C2-C3-O4 3°; C2-C3-O4-H11 -7°; C2-C3-C5-O6 66°; C3-C5-O6-H13 -130°; C3-C5-C7-O8 125°; hydrogen bond O4-H···O1 2.04 Å; hydrogen bond O6-H···O8 2.04 Å", "energy_above_the_lowest_kj_per_mol": 0.36}
{"conformer": "3", "shape": "O1-C2-C3-O4 -174°; C2-C3-O4-H11 81°; C2-C3-C5-O6 -72°; C3-C5-O6-H13 -131°; C3-C5-C7-O8 125°; hydrogen bond O4-H···O6 2.21 Å; hydrogen bond O6-H···O8 2.04 Å", "energy_above_the_lowest_kj_per_mol": 3.18}
{"conformer": "4", "shape": "O1-C2-C3-O4 -148°; C2-C3-O4-H11 68°; C2-C3-C5-O6 64°; C3-C5-O6-H13 -57°; C3-C5-C7-O8 -22°; hydrogen bond O4-H···O8 2.06 Å; hydrogen bond O6-H···O1 2.06 Å", "energy_above_the_lowest_kj_per_mol": 4.59}
{"conformer": "5", "shape": "O1-C2-C3-O4 -160°; C2-C3-O4-H11 166°; C2-C3-C5-O6 -166°; C3-C5-O6-H13 -116°; C3-C5-C7-O8 114°; hydrogen bond O4-H···O6 2.14 Å; hydrogen bond O6-H···O8 1.99 Å", "energy_above_the_lowest_kj_per_mol": 5.72}

O=C[C@@H](O)[C@@H](O)CC(=O)O:

{"conformer": "1", "shape": "O1-C2-C3-O4 1°; C2-C3-O4-H13 -2°; C2-C3-C5-O6 61°; C3-C5-O6-H15 180°; C3-C5-C7-C8 -180°; hydrogen bond O4-H···O1 2.01 Å; hydrogen bond O6-H···O9 2.05 Å", "energy_above_the_lowest_kj_per_mol": 0.00}
{"conformer": "2", "shape": "O1-C2-C3-O4 2°; C2-C3-O4-H13 -4°; C2-C3-C5-O6 61°; C3-C5-O6-H15 74°; C3-C5-C7-C8 -67°; hydrogen bond O4-H···O1 2.02 Å; hydrogen bond O6-H···O9 2.00 Å", "energy_above_the_lowest_kj_per_mol": 1.95}
{"conformer": "3", "shape": "O1-C2-C3-O4 -157°; C2-C3-O4-H13 176°; C2-C3-C5-O6 -180°; C3-C5-O6-H15 178°; C3-C5-C7-C8 -174°; hydrogen bond O6-H···O9 1.99 Å", "energy_above_the_lowest_kj_per_mol": 8.76}
{"conformer": "4", "shape": "O1-C2-C3-O4 0°; C2-C3-O4-H13 -1°; C2-C3-C5-O6 59°; C3-C5-O6-H15 174°; C3-C5-C7-C8 170°; hydrogen bond O4-H···O1 2.01 Å", "energy_above_the_lowest_kj_per_mol": 11.89}
{"conformer": "5", "shape": "O1-C2-C3-O4 -1°; C2-C3-O4-H13 2°; C2-C3-C5-O6 167°; C3-C5-O6-H15 75°; C3-C5-C7-C8 -61°; hydrogen bond O4-H···O1 2.06 Å", "energy_above_the_lowest_kj_per_mol": 18.64}

O=C[C@@H](O)[C@H](O)CC(=O)O:

{"conformer": "1", "shape": "O1-C2-C3-O4 0°; C2-C3-O4-H13 -3°; C2-C3-C5-O6 59°; C3-C5-O6-H15 175°; C3-C5-C7-C8 -179°; hydrogen bond O4-H···O1 2.03 Å; hydrogen bond O6-H···O9 2.09 Å", "energy_above_the_lowest_kj_per_mol": 0.00}
{"conformer": "2", "shape": "O1-C2-C3-O4 5°; C2-C3-O4-H13 -8°; C2-C3-C5-O6 -63°; C3-C5-O6-H15 -49°; C3-C5-C7-C8 -72°; hydrogen bond O4-H···O1 2.03 Å; hydrogen bond O6-H···O4 2.29 Å", "energy_above_the_lowest_kj_per_mol": 1.75}
{"conformer": "3", "shape": "O1-C2-C3-O4 3°; C2-C3-O4-H13 4°; C2-C3-C5-O6 -49°; C3-C5-O6-H15 -179°; C3-C5-C7-C8 -180°; hydrogen bond O4-H···O1 2.04 Å; hydrogen bond O6-H···O9 2.05 Å", "energy_above_the_lowest_kj_per_mol": 2.58}
{"conformer": "4", "shape": "O1-C2-C3-O4 3°; C2-C3-O4-H13 1°; C2-C3-C5-O6 -45°; C3-C5-O6-H15 -86°; C3-C5-C7-C8 72°; hydrogen bond O4-H···O1 2.03 Å; hydrogen bond O6-H···O9 1.92 Å", "energy_above_the_lowest_kj_per_mol": 4.40}
{"conformer": "5", "shape": "O1-C2-C3-O4 177°; C2-C3-O4-H13 81°; C2-C3-C5-O6 -71°; C3-C5-O6-H15 -178°; C3-C5-C7-C8 175°; hydrogen bond O4-H···O6 2.14 Å; hydrogen bond O6-H···O9 2.00 Å", "energy_above_the_lowest_kj_per_mol": 5.16}

O=C[C@@H](O)[C@@H](O)CCO:

{"conformer": "1", "shape": "O1-C2-C3-O4 2°; C2-C3-O4-H12 -4°; C2-C3-C5-O6 63°; C3-C5-O6-H14 84°; C3-C5-C7-C8 -52°; hydrogen bond O4-H···O1 2.01 Å; hydrogen bond O6-H···O9 1.96 Å", "energy_above_the_lowest_kj_per_mol": 0.00}
{"conformer": "2", "shape": "O1-C2-C3-O4 0°; C2-C3-O4-H12 -1°; C2-C3-C5-O6 57°; C3-C5-O6-H14 162°; C3-C5-C7-C8 176°; hydrogen bond O4-H···O1 2.01 Å; hydrogen bond O6-H···O9 1.95 Å", "energy_above_the_lowest_kj_per_mol": 0.03}
{"conformer": "3", "shape": "O1-C2-C3-O4 3°; C2-C3-O4-H12 -7°; C2-C3-C5-O6 -64°; C3-C5-O6-H14 -48°; C3-C5-C7-C8 60°; hydrogen bond O4-H···O1 2.00 Å; hydrogen bond O6-H···O4 2.23 Å", "energy_above_the_lowest_kj_per_mol": 5.81}
{"conformer": "4", "shape": "O1-C2-C3-O4 -2°; C2-C3-O4-H12 3°; C2-C3-C5-O6 -178°; C3-C5-O6-H14 48°; C3-C5-C7-C8 -180°; hydrogen bond O4-H···O1 2.06 Å; hydrogen bond O6-H···O4 2.23 Å; hydrogen bond O9-H···O6 2.03 Å", "energy_above_the_lowest_kj_per_mol": 5.85}
{"conformer": "5", "shape": "O1-C2-C3-O4 -168°; C2-C3-O4-H12 172°; C2-C3-C5-O6 180°; C3-C5-O6-H14 162°; C3-C5-C7-C8 174°; hydrogen bond O4-H···O6 2.24 Å; hydrogen bond O6-H···O9 1.91 Å", "energy_above_the_lowest_kj_per_mol": 7.77}

O=C[C@@H](O)[C@H](O)CCO:

{"conformer": "1", "shape": "O1-C2-C3-O4 4°; C2-C3-O4-H12 -4°; C2-C3-C5-O6 -59°; C3-C5-O6-H14 -90°; C3-C5-C7-C8 55°; hydrogen bond O4-H···O1 1.97 Å; hydrogen bond O6-H···O9 2.02 Å; hydrogen bond O9-H···O4 2.00 Å", "energy_above_the_lowest_kj_per_mol": 0.00}
{"conformer": "2", "shape": "O1-C2-C3-O4 2°; C2-C3-O4-H12 -5°; C2-C3-C5-O6 66°; C3-C5-O6-H14 -167°; C3-C5-C7-C8 -168°; hydrogen bond O4-H···O1 2.03 Å; hydrogen bond O6-H···O9 1.96 Å", "energy_above_the_lowest_kj_per_mol": 0.15}
{"conformer": "3", "shape": "O1-C2-C3-O4 1°; C2-C3-O4-H12 -4°; C2-C3-C5-O6 65°; C3-C5-O6-H14 -168°; C3-C5-C7-C8 -172°; hydrogen bond O4-H···O1 2.03 Å; hydrogen bond O6-H···O9 1.98 Å", "energy_above_the_lowest_kj_per_mol": 2.52}
{"conformer": "4", "shape": "O1-C2-C3-O4 -5°; C2-C3-O4-H12 6°; C2-C3-C5-O6 -171°; C3-C5-O6-H14 47°; C3-C5-C7-C8 174°; hydrogen bond O4-H···O1 2.03 Å; hydrogen bond O6-H···O4 2.15 Å; hydrogen bond O9-H···O6 2.00 Å", "energy_above_the_lowest_kj_per_mol": 3.43}
{"conformer": "5", "shape": "O1-C2-C3-O4 -163°; C2-C3-O4-H12 66°; C2-C3-C5-O6 69°; C3-C5-O6-H14 -58°; C3-C5-C7-C8 -67°; hydrogen bond O4-H···O9 1.80 Å; hydrogen bond O6-H···O1 2.09 Å", "energy_above_the_lowest_kj_per_mol": 10.26}